Electron affinities of radicals, computed (isolated molecules, 298.15 K, machine-learned potential, ±2 kJ/mol):

radical: anion, electron affinity (kJ/mol)
- COCC[C](C)C(C)=O: COCC[C-](C)C(C)=O, 151.3
- [CH2]C(=O)C(C)CCOC: [CH2-]C(=O)C(C)CCOC, 189.0
- [CH2]C(=O)Oc1cccc(C#N)n1: [CH2-]C(=O)Oc1cccc(C#N)n1, 260.1
- FC(F)(F)c1ccc([S])cn1: FC(F)(F)c1ccc([S-])cn1, 297.5